## Computed bonds broken and formed (isolated molecules, 298.15 K, bond dissociation enthalpies in kJ/mol, from a machine-learned potential, ±2 kJ/mol)

CSc1cccc(C(=O)CN)c1 + Cl → CSc1cccc(C(=O)CCl)c1 + N
Broken: C-N in CSc1cccc(C(=O)CN)c1 337.5, Cl-H in Cl 431.1
Formed: C-Cl in CSc1cccc(C(=O)CCl)c1 315.6, N-H in N 448.6
ΔH = 768.6 - 764.2 = 4.4 kJ/mol

CCCC(O)CSC + OO → CSCC(O)CO + CCO
Broken: C-C in CCCC(O)CSC 375.5, O-O in OO 209.5
Formed: C-O in CSCC(O)CO 404.6, C-O in CCO 392.7
ΔH = 585.0 - 797.3 = -212.3 kJ/mol